Bond dissociation enthalpies (computed, gas phase, 298.15 K, machine-learned potential, ±2 kJ/mol)

O=C1CCC(O)CC1Cl:

{"bond": "C-O", "radicals_formed": "O=C1CC[CH]CC1Cl + [OH] (hydroxyl radical)", "bond_dissociation_enthalpy_kj_per_mol": 399}
{"bond": "C-Cl", "radicals_formed": "O=C1[CH]CC(O)CC1 + [Cl] (chlorine atom)", "bond_dissociation_enthalpy_kj_per_mol": 312}
{"bond": "C-H", "radicals_formed": "O=C1[CH]CC(O)CC1Cl + [H] (hydrogen atom)", "bond_dissociation_enthalpy_kj_per_mol": 384}
{"bond": "C-H", "radicals_formed": "O=C1C[CH]C(O)CC1Cl + [H] (hydrogen atom)", "bond_dissociation_enthalpy_kj_per_mol": 417}
{"bond": "C-H", "radicals_formed": "O=C1CC[C](O)CC1Cl + [H] (hydrogen atom)", "bond_dissociation_enthalpy_kj_per_mol": 397}
{"bond": "O-H", "radicals_formed": "[O]C1CCC(=O)C(Cl)C1 + [H] (hydrogen atom)", "bond_dissociation_enthalpy_kj_per_mol": 446}
{"bond": "C-H", "radicals_formed": "O=C1CCC(O)[CH]C1Cl + [H] (hydrogen atom)", "bond_dissociation_enthalpy_kj_per_mol": 412}
{"bond": "C-H", "radicals_formed": "O=C1CCC(O)C[C]1Cl + [H] (hydrogen atom)", "bond_dissociation_enthalpy_kj_per_mol": 367}

O=C1CCC(O)CC1F:

{"bond": "C-O", "radicals_formed": "O=C1CC[CH]CC1F + [OH] (hydroxyl radical)", "bond_dissociation_enthalpy_kj_per_mol": 400}
{"bond": "C-F", "radicals_formed": "O=C1[CH]CC(O)CC1 + [F] (fluorine atom)", "bond_dissociation_enthalpy_kj_per_mol": 432}
{"bond": "C-H", "radicals_formed": "O=C1[CH]CC(O)CC1F + [H] (hydrogen atom)", "bond_dissociation_enthalpy_kj_per_mol": 388}
{"bond": "C-H", "radicals_formed": "O=C1C[CH]C(O)CC1F + [H] (hydrogen atom)", "bond_dissociation_enthalpy_kj_per_mol": 419}
{"bond": "C-H", "radicals_formed": "O=C1CC[C](O)CC1F + [H] (hydrogen atom)", "bond_dissociation_enthalpy_kj_per_mol": 398}
{"bond": "O-H", "radicals_formed": "[O]C1CCC(=O)C(F)C1 + [H] (hydrogen atom)", "bond_dissociation_enthalpy_kj_per_mol": 448}
{"bond": "C-H", "radicals_formed": "O=C1CCC(O)[CH]C1F + [H] (hydrogen atom)", "bond_dissociation_enthalpy_kj_per_mol": 420}
{"bond": "C-H", "radicals_formed": "O=C1CCC(O)C[C]1F + [H] (hydrogen atom)", "bond_dissociation_enthalpy_kj_per_mol": 371}

O=C1CCC(O)CC1c1ccccc1:

{"bond": "C-O", "radicals_formed": "O=C1CC[CH]CC1c1ccccc1 + [OH] (hydroxyl radical)", "bond_dissociation_enthalpy_kj_per_mol": 402}
{"bond": "C-C", "radicals_formed": "O=C1[CH]CC(O)CC1 + [c]1ccccc1 (phenyl radical)", "bond_dissociation_enthalpy_kj_per_mol": 391}
{"bond": "C-H", "radicals_formed": "O=C1[CH]CC(O)CC1c1ccccc1 + [H] (hydrogen atom)", "bond_dissociation_enthalpy_kj_per_mol": 386}
{"bond": "C-H", "radicals_formed": "O=C1C[CH]C(O)CC1c1ccccc1 + [H] (hydrogen atom)", "bond_dissociation_enthalpy_kj_per_mol": 415}
{"bond": "C-H", "radicals_formed": "O=C1CC[C](O)CC1c1ccccc1 + [H] (hydrogen atom)", "bond_dissociation_enthalpy_kj_per_mol": 397}
{"bond": "O-H", "radicals_formed": "[O]C1CCC(=O)C(c2ccccc2)C1 + [H] (hydrogen atom)", "bond_dissociation_enthalpy_kj_per_mol": 446}
{"bond": "C-H", "radicals_formed": "O=C1CCC(O)[CH]C1c1ccccc1 + [H] (hydrogen atom)", "bond_dissociation_enthalpy_kj_per_mol": 415}
{"bond": "C-H", "radicals_formed": "O=C1CCC(O)C[C]1c1ccccc1 + [H] (hydrogen atom)", "bond_dissociation_enthalpy_kj_per_mol": 351}
{"bond": "C-H", "radicals_formed": "O=C1CCC(O)CC1c1[c]cccc1 + [H] (hydrogen atom)", "bond_dissociation_enthalpy_kj_per_mol": 470}
{"bond": "C-H", "radicals_formed": "O=C1CCC(O)CC1c1c[c]ccc1 + [H] (hydrogen atom)", "bond_dissociation_enthalpy_kj_per_mol": 471}
{"bond": "C-H", "radicals_formed": "O=C1CCC(O)CC1c1cc[c]cc1 + [H] (hydrogen atom)", "bond_dissociation_enthalpy_kj_per_mol": 472}

O=C1CCC(S)CC1C(F)(F)F:

{"bond": "C-S", "radicals_formed": "O=C1CC[CH]CC1C(F)(F)F + [SH] (sulfanyl radical)", "bond_dissociation_enthalpy_kj_per_mol": 310}
{"bond": "C-C", "radicals_formed": "O=C1[CH]CC(S)CC1 + F[C](F)F", "bond_dissociation_enthalpy_kj_per_mol": 370}
{"bond": "C-F", "radicals_formed": "O=C1CCC(S)CC1[C](F)F + [F] (fluorine atom)", "bond_dissociation_enthalpy_kj_per_mol": 529}
{"bond": "C-H", "radicals_formed": "O=C1[CH]CC(S)CC1C(F)(F)F + [H] (hydrogen atom)", "bond_dissociation_enthalpy_kj_per_mol": 385}
{"bond": "C-H", "radicals_formed": "O=C1C[CH]C(S)CC1C(F)(F)F + [H] (hydrogen atom)", "bond_dissociation_enthalpy_kj_per_mol": 410}
{"bond": "C-H", "radicals_formed": "O=C1CC[C](S)CC1C(F)(F)F + [H] (hydrogen atom)", "bond_dissociation_enthalpy_kj_per_mol": 390}
{"bond": "S-H", "radicals_formed": "O=C1CCC([S])CC1C(F)(F)F + [H] (hydrogen atom)", "bond_dissociation_enthalpy_kj_per_mol": 367}
{"bond": "C-H", "radicals_formed": "O=C1CCC(S)[CH]C1C(F)(F)F + [H] (hydrogen atom)", "bond_dissociation_enthalpy_kj_per_mol": 412}
{"bond": "C-H", "radicals_formed": "O=C1CCC(S)C[C]1C(F)(F)F + [H] (hydrogen atom)", "bond_dissociation_enthalpy_kj_per_mol": 394}